Conformers, calculated (isolated molecules, atoms numbered as in the SMILES, hydrogens last, ±0.1 kcal/mol):

CC(C)[C@@](N)(C#N)C[S@](C)=O

conformer,shape,ΔE (kcal/mol)
1,C1-C2-C4-N5 177°; C2-C4-N5-H19 53°; C2-C4-C8-S9 50°; C4-C8-S9-C10 166°; hydrogen bond N5-H···O11 2.12 Å,0.00
2,C1-C2-C4-N5 65°; C2-C4-N5-H19 -179°; C2-C4-C8-S9 -173°; C4-C8-S9-C10 88°; hydrogen bond N5-H···O11 2.03 Å,0.38
3,C1-C2-C4-N5 61°; C2-C4-N5-H19 179°; C2-C4-C8-S9 -176°; C4-C8-S9-C10 87°; hydrogen bond N5-H···O11 2.03 Å,0.40
4,C1-C2-C4-N5 -61°; C2-C4-N5-H19 169°; C2-C4-C8-S9 156°; C4-C8-S9-C10 155°; hydrogen bond N5-H···O11 2.27 Å,1.98
5,C1-C2-C4-N5 65°; C2-C4-N5-H19 62°; C2-C4-C8-S9 -54°; C4-C8-S9-C10 -166°,2.28

O=C(CBr)C(=O)CC1CCC1

conformer,shape,ΔE (kcal/mol)
1,O1-C2-C3-Br4 105°; O1-C2-C5-O6 156°; C2-C5-C7-C8 -74°; C5-C7-C8-C9 -171°,0.00
2,O1-C2-C3-Br4 -106°; O1-C2-C5-O6 -154°; C2-C5-C7-C8 178°; C5-C7-C8-C9 -173°,0.34
3,O1-C2-C3-Br4 108°; O1-C2-C5-O6 155°; C2-C5-C7-C8 176°; C5-C7-C8-C9 -71°,0.37
4,O1-C2-C3-Br4 105°; O1-C2-C5-O6 161°; C2-C5-C7-C8 83°; C5-C7-C8-C9 168°,0.92
5,O1-C2-C3-Br4 108°; O1-C2-C5-O6 156°; C2-C5-C7-C8 177°; C5-C7-C8-C9 -174°,1.12

CCC/C=N/COC

conformer,shape,ΔE (kcal/mol)
1,C1-C2-C3-C4 -179°; C2-C3-C4-N5 -2°; C4-N5-C6-O7 -128°; N5-C6-O7-C8 -69°,0.00
2,C1-C2-C3-C4 -71°; C2-C3-C4-N5 -9°; C4-N5-C6-O7 -127°; N5-C6-O7-C8 -69°,0.13
3,C1-C2-C3-C4 66°; C2-C3-C4-N5 -121°; C4-N5-C6-O7 -126°; N5-C6-O7-C8 -68°,0.19
4,C1-C2-C3-C4 -177°; C2-C3-C4-N5 -117°; C4-N5-C6-O7 -126°; N5-C6-O7-C8 -69°,0.22
5,C1-C2-C3-C4 -66°; C2-C3-C4-N5 116°; C4-N5-C6-O7 -130°; N5-C6-O7-C8 -69°,0.35

C#C[C@@H]1C[C@@H](OC)[C@H](OCN2CC2)[C@@H]1SCC(C)C

conformer,shape,ΔE (kcal/mol)
1,C4-C5-O6-C7 -82°; C5-C8-O9-C10 84°; C8-O9-C10-N11 158°; O9-C10-N11-C12 -37°; C8-C14-S15-C16 77°,0.00
2,C4-C5-O6-C7 -168°; C5-C8-O9-C10 109°; C8-O9-C10-N11 67°; O9-C10-N11-C12 83°; C8-C14-S15-C16 73°,0.03
3,C4-C5-O6-C7 -169°; C5-C8-O9-C10 145°; C8-O9-C10-N11 164°; O9-C10-N11-C12 -39°; C8-C14-S15-C16 174°,0.08
4,C4-C5-O6-C7 -76°; C5-C8-O9-C10 76°; C8-O9-C10-N11 67°; O9-C10-N11-C12 -172°; C8-C14-S15-C16 153°,0.24
5,C4-C5-O6-C7 -83°; C5-C8-O9-C10 94°; C8-O9-C10-N11 -72°; O9-C10-N11-C12 -85°; C8-C14-S15-C16 -67°,0.49

C#C[C@@H]1C[C@H](OC)[C@@H](OCN2CC2)[C@@H]1SCC(C)C

conformer,shape,ΔE (kcal/mol)
1,C4-C5-O6-C7 70°; C5-C8-O9-C10 35°; C8-O9-C10-N11 61°; O9-C10-N11-C12 152°; C8-C14-S15-C16 57°,0.00
2,C4-C5-O6-C7 171°; C5-C8-O9-C10 -80°; C8-O9-C10-N11 -68°; O9-C10-N11-C12 -155°; C8-C14-S15-C16 70°,0.09
3,C4-C5-O6-C7 165°; C5-C8-O9-C10 -100°; C8-O9-C10-N11 69°; O9-C10-N11-C12 153°; C8-C14-S15-C16 -76°,0.68
4,C4-C5-O6-C7 68°; C5-C8-O9-C10 -159°; C8-O9-C10-N11 -174°; O9-C10-N11-C12 37°; C8-C14-S15-C16 73°,0.87
5,C4-C5-O6-C7 68°; C5-C8-O9-C10 -71°; C8-O9-C10-N11 -179°; O9-C10-N11-C12 151°; C8-C14-S15-C16 157°,1.04